# Conformers (computed, gas phase, atoms numbered as in the SMILES, hydrogens last, ±0.4 kJ/mol)

## COC(=O)c1cccc(C(=O)CC(F)(F)F)c1

conformer	shape	energy above the lowest (kJ/mol)
1	C1-O2-C3-O4 0°; O2-C3-C5-C6 0°; C8-C9-C10-O11 0°; C9-C10-C12-C13 -180°; C10-C12-C13-F14 180°	0.00
2	C1-O2-C3-O4 0°; O2-C3-C5-C6 -3°; C8-C9-C10-O11 -6°; C9-C10-C12-C13 -85°; C10-C12-C13-F14 64°	0.87
3	C1-O2-C3-O4 0°; O2-C3-C5-C6 179°; C8-C9-C10-O11 0°; C9-C10-C12-C13 -180°; C10-C12-C13-F14 -61°	0.93
4	C1-O2-C3-O4 -1°; O2-C3-C5-C6 179°; C8-C9-C10-O11 -5°; C9-C10-C12-C13 -85°; C10-C12-C13-F14 63°	1.12
5	C1-O2-C3-O4 0°; O2-C3-C5-C6 180°; C8-C9-C10-O11 180°; C9-C10-C12-C13 -88°; C10-C12-C13-F14 63°	2.72

## COC(=O)c1cccc(C(=O)CCl)c1

conformer	shape	energy above the lowest (kJ/mol)
1	C1-O2-C3-O4 0°; O2-C3-C5-C6 -179°; C8-C9-C10-O11 4°; C9-C10-C12-Cl13 71°	0.00
2	C1-O2-C3-O4 0°; O2-C3-C5-C6 -3°; C8-C9-C10-O11 -6°; C9-C10-C12-Cl13 -69°	0.03
3	C1-O2-C3-O4 0°; O2-C3-C5-C6 179°; C8-C9-C10-O11 176°; C9-C10-C12-Cl13 -70°	1.29
4	C1-O2-C3-O4 0°; O2-C3-C5-C6 0°; C8-C9-C10-O11 0°; C9-C10-C12-Cl13 -180°	2.39
5	C1-O2-C3-O4 0°; O2-C3-C5-C6 180°; C8-C9-C10-O11 0°; C9-C10-C12-Cl13 180°	3.30

## COC(=O)c1cccc(C(=O)CS(C)(=O)=O)c1

conformer	shape	energy above the lowest (kJ/mol)
1	C1-O2-C3-O4 -1°; O2-C3-C5-C6 179°; C8-C9-C10-O11 13°; C9-C10-C12-S13 -96°; C10-C12-S13-C14 -63°	0.00
2	C1-O2-C3-O4 0°; O2-C3-C5-C6 -179°; C8-C9-C10-O11 165°; C9-C10-C12-S13 96°; C10-C12-S13-C14 66°	0.90
3	C1-O2-C3-O4 0°; O2-C3-C5-C6 -178°; C8-C9-C10-O11 -164°; C9-C10-C12-S13 -95°; C10-C12-S13-C14 -62°	0.94
4	C1-O2-C3-O4 0°; O2-C3-C5-C6 -6°; C8-C9-C10-O11 7°; C9-C10-C12-S13 -94°; C10-C12-S13-C14 -66°	1.91
5	C1-O2-C3-O4 0°; O2-C3-C5-C6 2°; C8-C9-C10-O11 -162°; C9-C10-C12-S13 -96°; C10-C12-S13-C14 -63°	2.19

## COC(=O)c1cccc(C(=O)C[N+](=O)[O-])c1

conformer	shape	energy above the lowest (kJ/mol)
1	C1-O2-C3-O4 0°; O2-C3-C5-C6 0°; C8-C9-C10-O11 1°; C9-C10-C12-N13 179°; C10-C12-N13-O14 90°	0.00
2	C1-O2-C3-O4 -1°; O2-C3-C5-C6 178°; C8-C9-C10-O11 -12°; C9-C10-C12-N13 -57°; C10-C12-N13-O14 139°	1.87
3	C1-O2-C3-O4 0°; O2-C3-C5-C6 -4°; C8-C9-C10-O11 -13°; C9-C10-C12-N13 -58°; C10-C12-N13-O14 -39°	3.02
4	C1-O2-C3-O4 0°; O2-C3-C5-C6 -177°; C8-C9-C10-O11 -166°; C9-C10-C12-N13 56°; C10-C12-N13-O14 45°	3.20
5	C1-O2-C3-O4 0°; O2-C3-C5-C6 -2°; C8-C9-C10-O11 164°; C9-C10-C12-N13 -54°; C10-C12-N13-O14 -46°	5.07